## Bond strengths of NCCC(F)CO, computed (gas phase, 298.15 K, machine-learned potential, ±0.4 kcal/mol)

bond: radicals formed, bond dissociation enthalpy (kcal/mol)
C-C: [CH2]N + [CH2]C(F)CO, 83.9
C-N: [NH2] + [CH2]CC(F)CO, 86.6
C-C: NCC[CH]F + [CH2]O, 89.9
C-H: NCCC(F)[CH]O + [H], 91.4
C-H: N[CH]CC(F)CO + [H], 91.9
C-C: [CH2]CN + OC[CH]F, 93.9
C-H: NCC[C](F)CO + [H], 96.3
C-O: [CH2]C(F)CCN + [OH], 96.3
C-H: NC[CH]C(F)CO + [H], 99.7
N-H: [NH]CCC(F)CO + [H], 99.8
O-H: NCCC(F)C[O] + [H], 107.0
C-F: NCC[CH]CO + [F], 114.0